## Calculated bonds broken and formed (gas phase, 298.15 K, bond dissociation enthalpies in kcal/mol, ±0.4 kcal/mol)

NC(=O)C=O + OO → O + O=CC(=O)NO: ΔH -24.6 kcal/mol
  broken: H-N in NC(=O)C=O 117.3, O-O in OO 50.1
  formed: H-O in O 118.6, N-O in O=CC(=O)NO 73.4